Geometry and vibrations (calculated, gas phase, Å, at the energy minimum)

CN(C)[C@]1(NN)C[C@H](C(F)(F)F)C[C@H](F)[C@@H]1/N=N/c1ccccc1, C15H21F4N5:

Frequencies (harmonic, cm-1): 19, 28, 35, 56, 81, 99, 105, 113, 119, 135, 152, 166, 204, 212, 218, 241, 259, 273, 286, 292, 308, 332, 347, 359, 367, 390, 398, 415, 425, 472, 475, 497, 510, 525, 541, 591, 595, 622, 634, 662, 685, 700, 710, 778, 792, 844, 858, 872, 885, 889, 912, 948, 949, 975, 993, 996, 1011, 1018, 1025, 1040, 1041, 1053, 1075, 1086, 1096, 1122, 1130, 1142, 1145, 1169, 1170, 1175, 1183, 1185, 1205, 1215, 1219, 1225, 1283, 1294, 1299, 1306, 1316, 1328, 1334, 1337, 1343, 1354, 1367, 1382, 1388, 1416, 1435, 1448, 1476, 1487, 1488, 1491, 1505, 1506, 1512, 1518, 1519, 1530, 1568, 1639, 1642, 1646, 2988, 2993, 3040, 3065, 3075, 3081, 3084, 3090, 3101, 3109, 3126, 3143, 3149, 3185, 3194, 3202, 3211, 3216, 3448, 3461, 3597
Zero-point energy: 229.9 kcal/mol
Entropy at 298.15 K (vibrations below 60 cm^-1 counted as 60): 652.3 J/(mol K)
Rotational constants (GHz): 0.343, 0.152, 0.133

45
CN(C)[C@]1(NN)C[C@H](C(F)(F)F)C[C@H](F)[C@@H]1/N=N/c1ccccc1 C15H21F4N5
H -2.9128 -3.4625 0.2704
F 0.2652 3.9917 0.6429
H 1.6827 2.5988 -1.9385
C 1.7537 -2.2989 -0.2920
H -4.8590 -2.1838 3.8772
C -3.0922 -2.7266 1.0412
H -2.0957 0.4108 1.8635
H 0.7806 1.4636 0.7309
H -3.6670 -0.0236 3.7377
H -4.4952 -3.9144 2.1479
H 2.0300 -2.4294 -1.3380
H -0.7407 3.0235 -2.3146
H 0.6079 -0.8867 1.8053
C 1.4294 0.0931 -0.7890
H 2.2153 -1.5672 2.0803
H -0.0258 -1.1527 -1.8611
N -1.5281 -1.3746 -0.1372
N 3.6047 0.4600 -1.6598
C -0.4257 2.2764 -1.5881
H 2.4650 1.6715 0.2168
F 2.3017 4.2022 -0.0254
C -4.1761 -1.9978 3.0605
C 0.9935 2.5538 -1.0944
C 1.0613 3.9085 -0.4345
C -0.0016 -0.2094 -1.3078
C -0.4792 0.9092 -2.2299
C -3.9721 -2.9708 2.0899
N 1.9622 -0.9225 0.1335
H 4.0462 -0.3178 -1.1804
N 2.2555 0.1399 -1.9962
H -1.1209 2.2995 -0.7485
H 0.1215 0.8879 -3.1369
H 2.2053 -0.7704 -2.4439
F -1.7922 0.6345 -2.6004
N -0.9100 -0.2939 -0.1682
H 2.0281 0.1693 1.9308
C -2.4210 -1.5114 0.9700
C -2.6232 -0.5282 1.9401
H 2.4067 -2.9432 0.2952
C 1.6704 -0.7840 1.5544
H 4.0942 0.6477 -2.5222
F 0.6846 4.8853 -1.2720
H 0.7222 -2.6492 -0.1671
C 1.4527 1.4704 -0.1248
C -3.5022 -0.7787 2.9824

CC(=O)[C@H](CO)CCN, C6H13NO2:

Frequencies (harmonic, cm-1): 69, 134, 152, 157, 181, 247, 251, 272, 341, 360, 400, 456, 542, 563, 698, 741, 818, 825, 878, 921, 952, 983, 992, 1041, 1051, 1104, 1123, 1162, 1186, 1212, 1256, 1269, 1300, 1342, 1367, 1388, 1401, 1407, 1440, 1477, 1481, 1488, 1523, 1529, 1537, 1648, 1763, 2989, 3004, 3013, 3046, 3050, 3057, 3075, 3098, 3122, 3163, 3424, 3501, 3595
Zero-point energy: 122.3 kcal/mol
Entropy at 298.15 K (vibrations below 60 cm^-1 counted as 60): 404.0 J/(mol K)
Rotational constants (GHz): 2.069, 1.393, 1.173

22
CC(=O)[C@H](CO)CCN C6H13NO2
H 0.7396 -0.8286 -1.9857
C 1.3270 -1.3975 0.8421
C -0.1059 -0.2749 -1.5603
C -0.7220 1.2649 0.3262
H -0.0599 -2.5315 1.8489
C -1.8289 1.9026 -0.4686
H 1.6188 0.6750 1.3115
H -2.4030 1.1112 -0.9506
H 1.4409 -2.0517 -0.0250
C 1.5200 0.0538 0.4208
H -1.4268 2.5468 -1.2501
N -0.0095 -1.6297 1.3962
H 0.8792 1.5158 -0.9920
H 2.1271 -1.6530 1.5426
H -0.8840 -1.4443 -0.2060
C 0.4302 0.6627 -0.4689
O -1.1161 -1.1477 -1.1101
H -0.5413 0.3139 -2.3679
H 2.4694 0.1086 -0.1144
H -2.4725 2.4716 0.1947
H -0.2390 -0.9159 2.0771
O -0.7432 1.2477 1.5396